Computed enthalpies of isomers of C9H11NO (isolated molecules, 298.15 K, from a machine-learned potential, ±0.009 eV)

{"isomer": "C=C[C@H]1CCC(=O)[C@H](C#N)C1", "relative_enthalpy_ev": 0.000}
{"isomer": "C=C[C@H]1CCC(=O)[C@@H](C#N)C1", "relative_enthalpy_ev": 0.041}